Enthalpies of homolysis of O=C(CO)C(O)O, calculated (gas phase, 298.15 K, some bonds left out, machine-learned potential, ±0.019 eV)

| bond | radicals formed | enthalpy of homolysis (eV) |
| --- | --- | --- |
| O-H | [O]CC(=O)C(O)O + hydrogen atom ([H]) | 4.653 |
| C-O | [CH2]C(=O)C(O)O + hydroxyl radical ([OH]) | 3.826 |
| C-C | O=[C]C(O)O + [CH2]O | 3.673 |
| C-C | O=[C]CO + O[CH]O | 3.663 |
| C-O | O=C([CH]O)CO + hydroxyl radical ([OH]) | 3.549 |
| C-H | O=C([CH]O)C(O)O + hydrogen atom ([H]) | 3.468 |
| C-H | O=C(CO)[C](O)O + hydrogen atom ([H]) | 3.354 |